Computed deprotonation enthalpies (gas phase, 298.15 K, from a machine-learned potential, ±2 kJ/mol)

O=C(OO)c1ccc(-c2ccccc2)cc1:

ion formed                     atom  deprotonation enthalpy (kJ/mol)
O=C(O[O-])c1ccc(-c2ccccc2)cc1  O     1486

O=Cc1ccc(C(=O)O)cc1:

ion formed              atom  deprotonation enthalpy (kJ/mol)
O=Cc1ccc(C(=O)[O-])cc1  O     1392